**Electron affinities of radicals (computed, isolated molecules, 298.15 K, ±2 kJ/mol)**

radical: anion; electron affinity (kJ/mol)
COOC(=O)[CH][Si](C)(C)C: COOC(=O)[CH-][Si](C)(C)C; 232
COC1CCCC[C]1C=O: COC1CCCC[C-]1C=O; 186
[CH2]C(=O)Nc1ncc(S)cn1: [CH2-]C(=O)Nc1ncc(S)cn1; 207
CC(=O)[N]c1ncc(S)cn1: CC(=O)[N-]c1ncc(S)cn1; 298
CC(=O)Nc1ncc([S])cn1: CC(=O)Nc1ncc([S-])cn1; 282
CC1CCC(N(CC(C)(C)C)C2=NC=C[N]2)O1: CC1CCC(N(CC(C)(C)C)c2ncc[n-]2)O1; 207